Isomers of C8H10F2S (calculated, isolated molecules, 298.15 K, ±0.5 kcal/mol)

isomer: enthalpy above the lowest of these (kcal/mol)
FC(F)CCCc1cccs1: 0.0
CC(C)c1csc(C(F)F)c1: 1.6
CS[C@@H]1C=C[C@@H](C(F)F)C=C1: 17.7
CS/C=C/C=C/C=C/C(F)F: 32.8
C=C/C=C/S[C@H](C=C)C(F)F: 40.8
C=CC(C=C)S/C=C/C(F)F: 44.4